Geometry (calculated, gas phase, Å, at the energy minimum)

C#C/C=C\CCC#C, C8H8

Rotational constants (GHz): 6.321, 0.905, 0.829

16
C#C/C=C\CCC#C C8H8
H -0.2506 0.7663 2.3800
C 2.0303 0.0872 -1.7122
C 0.7214 -0.4761 -1.7840
C -0.4087 0.0582 1.5661
H 0.8388 1.2077 0.2382
C -0.1537 0.7593 0.2230
H -3.8772 -1.2921 1.7862
H 0.3133 -0.7489 1.6970
C -2.8883 -0.9121 1.7218
H -1.2257 -0.6709 -1.0681
C -0.2695 -0.1812 -0.9301
H 4.1256 0.9562 -1.6360
H 0.5440 -1.1806 -2.5854
C -1.7625 -0.4844 1.6661
C 3.1466 0.5478 -1.6722
H -0.8838 1.5634 0.1096

CO[C@@]1(OC(F)(F)F)CNC[C@@](Cl)(S(C)(=O)=O)[C@H]1P(C)C, C10H18ClF3NO4PS

Rotational constants (GHz): 0.391, 0.207, 0.189

39
CO[C@@]1(OC(F)(F)F)CNC[C@@](Cl)(S(C)(=O)=O)[C@H]1P(C)C C10H18ClF3NO4PS
S -2.1315 -1.9401 -0.2956
Cl -3.2587 0.7223 0.0404
F 1.1662 3.0061 -0.8017
C 0.9023 -0.0754 2.6470
H -0.8037 -2.2216 1.6172
C 2.0968 -1.7784 -0.7891
C 2.1903 2.1708 -0.5677
C -1.8630 -2.3150 1.4005
H 1.7951 0.3751 2.2239
F 3.0077 2.7682 0.2885
H 0.9393 -1.1507 2.4933
H -0.3891 -1.3919 -2.5414
H -1.0657 3.0214 1.7882
H 2.3548 -2.6131 -0.1458
H 0.5221 1.3713 -2.3430
N -0.4912 -0.3929 -2.6635
H 1.7845 -2.1632 -1.7596
O -3.5186 -2.1339 -0.5867
O -1.1661 -2.6711 -1.0707
O 1.8186 1.0072 -0.0333
C 0.6354 0.3154 -2.1016
H -0.2836 2.6168 3.3135
H -2.1849 -3.3514 1.4916
O 1.0279 -1.1018 -0.1386
H 0.6848 2.7060 1.8333
H -0.7417 1.6144 -0.1714
H 1.5554 -0.0269 -2.5688
F 2.8488 2.0380 -1.7251
C -1.7449 0.0309 -2.0828
C -1.8019 -0.1296 -0.5470
H 2.9622 -1.1259 -0.9008
C -0.5787 0.5691 0.1073
H -2.5709 -0.5162 -2.5353
H 0.8782 0.1111 3.7221
C -0.2817 2.4164 2.2423
H -1.8964 1.0930 -2.2877
C 0.7321 0.1678 -0.5741
H -2.4669 -1.6602 2.0200
P -0.6636 0.6379 2.0023

CO[C@@]1(OC(F)(F)F)CNC[C@](Cl)(S(C)(=O)=O)[C@H]1P(C)C, C10H18ClF3NO4PS

Rotational constants (GHz): 0.374, 0.205, 0.193

39
CO[C@@]1(OC(F)(F)F)CNC[C@](Cl)(S(C)(=O)=O)[C@H]1P(C)C C10H18ClF3NO4PS
H -1.2905 -2.6313 2.4396
C 0.3211 -0.7800 -1.3055
F 1.6919 1.6027 1.9019
H -0.0829 3.2270 -0.1348
H 2.3901 -1.7304 -3.4166
C -0.6145 2.9421 -1.0442
H 0.7133 -1.8277 -4.0721
O 2.2080 0.7607 -2.2358
C -1.8186 -1.6819 2.3435
O -1.4551 -0.9983 1.1489
H 0.1918 -2.8827 0.4023
C -0.2272 -0.3625 1.1404
C 0.9141 -1.3216 1.4903
H 0.0870 2.8658 -1.8711
Cl -1.0724 -1.7311 -1.8841
H 1.5254 -2.5587 -1.5186
H 0.8032 0.9406 -0.1729
C 1.5571 -1.1833 -3.8453
H -3.2638 2.5172 0.2769
H -2.8826 -1.8771 2.2575
H -1.9073 2.3887 1.4103
S 1.0389 0.0985 -2.7453
F 0.2986 2.3431 3.3679
O -0.3418 0.6997 2.1406
H -1.6323 -1.0656 3.2214
H 0.7375 -1.7649 2.4671
H -1.3375 3.7224 -1.2834
O 0.0265 0.8566 -3.4121
H 2.3269 -1.2199 -0.6783
H -2.9685 0.9944 1.1152
N 1.0548 -2.3564 0.4878
H 1.8754 -0.6488 -4.7378
P -1.5378 1.3640 -0.8374
H 1.8559 -0.7777 1.5435
C 0.7131 1.2503 2.7448
C -0.0696 0.2866 -0.2444
C -2.4858 1.8549 0.6617
F 1.2700 0.4504 3.6651
C 1.3876 -1.7656 -0.7871

COCCOC(=O)C(C(=O)OC)(C(=O)OC)c1ncn[nH]1, C11H15N3O7

Rotational constants (GHz): 0.399, 0.253, 0.228

36
COCCOC(=O)C(C(=O)OC)(C(=O)OC)c1ncn[nH]1 C11H15N3O7
N 1.1824 -0.0103 2.6331
C 2.4411 -0.3860 -0.4208
H -4.3258 -1.4272 -1.0937
O -1.2128 -0.5103 -0.4434
C 1.0275 -0.0951 0.1188
H 4.8819 -1.2738 -0.3392
H -2.3671 1.6999 -0.3450
O 2.8469 -1.5943 -0.0685
H -0.2873 3.7057 -0.5234
C -3.4037 1.5157 -0.0593
C 0.8754 1.4266 0.0741
H -0.0274 3.4083 -2.2674
H 1.3656 3.6606 -1.1753
H 4.3136 -2.9649 -0.2130
O 1.1939 2.1561 0.9794
C 0.3623 3.2554 -1.2688
N 0.3580 -1.8400 1.7789
H -3.9804 2.4285 -0.1794
H 4.0363 -2.0257 -1.7082
H -3.5548 -0.9823 0.4390
H 0.1287 -2.7302 3.7174
O 0.4003 1.8298 -1.0922
H -2.0850 -2.1969 -1.2477
H -2.1679 -0.7450 -2.2655
C -3.5803 -0.7769 -0.6368
O 3.0649 0.4038 -1.0772
C 0.8331 -0.6412 1.5022
C 0.0309 -0.7735 -0.8305
O 0.3475 -1.4274 -1.7839
O -4.0117 0.5401 -0.8833
C 4.1118 -1.9842 -0.6252
C 0.4403 -1.8820 3.1346
H -3.4280 1.2101 0.9904
N 0.9292 -0.7937 3.7016
H 1.5037 0.9391 2.7237
C -2.2430 -1.1190 -1.2456